Calculated proton affinities (isolated molecules, 298.15 K, ±2 kJ/mol)

CC(=O)C1CC1CO:

ion formed: atom, proton affinity (kJ/mol)
- CC(=[OH+])C1CC1CO: O, 900

CC(C)(C)c1ccc(C(N)=O)c(Cl)c1:

- CC(C)(C)c1ccc(C(N)=[OH+])c(Cl)c1: O, 907

C#CCCc1cccc(C(C)=O)c1:

- C#CCCc1cccc(C(C)=[OH+])c1: O, 871

CC(=O)Oc1ccc(N(C)C)cc1:

- CC(=O)Oc1ccc([NH+](C)C)cc1: N, 945
- CC(=[OH+])Oc1ccc(N(C)C)cc1: O, 873
- CC(=O)[OH+]c1ccc(N(C)C)cc1: O, 793

FCN1C=CNC=C1:

- FC[NH+]1C=CNC=C1: N, 904
- FCN1C=C[NH2+]C=C1: N, 900

O=[N+]([O-])c1cncc(O)c1:

- O=[N+]([O-])c1c[nH+]cc(O)c1: N, 876
- O=[N+]([O-])c1cncc([OH2+])c1: O, 668

CSc1coc(Cl)n1:

- CSc1coc(Cl)[nH+]1: N, 873
- C[SH+]c1coc(Cl)n1: S, 808

NC(=O)COC(=O)C(O)S:

- NC(=[OH+])COC(=O)C(O)S: O, 861
- NC(=O)COC(=O)C(O)[SH2+]: S, 778